## Enthalpies of isomers (calculated, isolated molecules, 298.15 K, ±0.5 kcal/mol)

### C4H6O4Si

isomer: ΔH relative to the lowest isomer listed (kcal/mol)
- O=C([SiH3])CC(=O)C(=O)O: 0.0
- COC(=O)C(=O)C(=O)[SiH3]: 17.8

### C7H7NO6S

- CS(=O)(=O)c1cc(C(N)=O)oc1C(=O)O: 0.0
- O=[N+]([O-])c1ccc(COS(=O)(=O)O)cc1: 64.5